Calculated reaction enthalpies from bond strengths (gas phase, 298.15 K, bond dissociation enthalpies in kJ/mol, ±1.9 kJ/mol):

CC=COCC#N + F → CC=CF + N#CCO: ΔH 24 kJ/mol
  broken: C-O in CC=COCC#N 423, F-H in F 570
  formed: C-F in CC=CF 520, O-H in N#CCO 449

CC=COCF + C → CCF + CC=CO: ΔH -5 kJ/mol
  broken: C-O in CC=COCF 285, C-H in C 438
  formed: C-C in CCF 388, O-H in CC=CO 340

CCOC=CC(C)C + [H][H] → CCC + C=COCC: ΔH -32 kJ/mol
  broken: C-C in CCOC=CC(C)C 423, H-H in [H][H] 435
  formed: C-H in CCC 412, C-H in C=COCC 478

COC=CCC(C)=O + OO → COC=CCO + CC(=O)O: ΔH -295 kJ/mol
  broken: C-C in COC=CCC(C)=O 285, O-O in OO 210
  formed: C-O in COC=CCO 333, C-O in CC(=O)O 457

COC=CCl + [H][H] → CO + C=CCl: ΔH -57 kJ/mol
  broken: O-C in COC=CCl 415, H-H in [H][H] 435
  formed: O-H in CO 438, C-H in C=CCl 469